Computed bond strengths (gas phase, 298.15 K, machine-learned potential, ±0.019 eV)

**C#CCC(=S)CCOC**

{"bond": "C-C", "radicals_formed": "C#CCC([CH2])=S + [CH2]OC", "bond_dissociation_enthalpy_ev": 2.970}
{"bond": "C-C", "radicals_formed": "C#C[CH2] + COCC[C]=S", "bond_dissociation_enthalpy_ev": 3.164}
{"bond": "C-H", "radicals_formed": "C#C[CH]C(=S)CCOC + hydrogen atom, [H]", "bond_dissociation_enthalpy_ev": 3.288}
{"bond": "C-H", "radicals_formed": "C#CCC(=S)[CH]COC + hydrogen atom, [H]", "bond_dissociation_enthalpy_ev": 3.635}
{"bond": "C-O", "radicals_formed": "C#CCC(=S)CC[O] + methyl radical, [CH3]", "bond_dissociation_enthalpy_ev": 3.673}
{"bond": "C-O", "radicals_formed": "C#CCC(=S)C[CH2] + methoxy radical, C[O]", "bond_dissociation_enthalpy_ev": 3.754}
{"bond": "C-C", "radicals_formed": "C#CC[C]=S + [CH2]COC", "bond_dissociation_enthalpy_ev": 3.798}
{"bond": "C-H", "radicals_formed": "C#CCC(=S)C[CH]OC + hydrogen atom, [H]", "bond_dissociation_enthalpy_ev": 4.101}
{"bond": "C-H", "radicals_formed": "C#CCC(=S)CCO[CH2] + hydrogen atom, [H]", "bond_dissociation_enthalpy_ev": 4.194}
{"bond": "C-C", "radicals_formed": "[C]#C + [CH2]C(=S)CCOC", "bond_dissociation_enthalpy_ev": 4.588}
{"bond": "C-H", "radicals_formed": "[C]#CCC(=S)CCOC + hydrogen atom, [H]", "bond_dissociation_enthalpy_ev": 5.785}

**C#CCC(=S)CS**

{"bond": "C-S", "radicals_formed": "C#CCC([CH2])=S + sulfanyl radical, [SH]", "bond_dissociation_enthalpy_ev": 2.436}
{"bond": "C-H", "radicals_formed": "C#CCC(=S)[CH]S + hydrogen atom, [H]", "bond_dissociation_enthalpy_ev": 3.165}
{"bond": "C-C", "radicals_formed": "C#C[CH2] + S=[C]CS", "bond_dissociation_enthalpy_ev": 3.210}
{"bond": "C-H", "radicals_formed": "C#C[CH]C(=S)CS + hydrogen atom, [H]", "bond_dissociation_enthalpy_ev": 3.299}
{"bond": "C-C", "radicals_formed": "C#CC[C]=S + [CH2]S", "bond_dissociation_enthalpy_ev": 3.488}
{"bond": "S-H", "radicals_formed": "C#CCC(=S)C[S] + hydrogen atom, [H]", "bond_dissociation_enthalpy_ev": 3.797}
{"bond": "C-C", "radicals_formed": "[C]#C + [CH2]C(=S)CS", "bond_dissociation_enthalpy_ev": 4.617}
{"bond": "C-H", "radicals_formed": "[C]#CCC(=S)CS + hydrogen atom, [H]", "bond_dissociation_enthalpy_ev": 5.795}

**C#CCC(=S)CS(C)=O**

{"bond": "C-S", "radicals_formed": "C#CCC([CH2])=S + C[S]=O", "bond_dissociation_enthalpy_ev": 1.574}
{"bond": "C-S", "radicals_formed": "C#CCC(=S)C[S]=O + methyl radical, [CH3]", "bond_dissociation_enthalpy_ev": 2.425}
{"bond": "C-C", "radicals_formed": "C#C[CH2] + CS(=O)C[C]=S", "bond_dissociation_enthalpy_ev": 3.171}
{"bond": "C-H", "radicals_formed": "C#C[CH]C(=S)CS(C)=O + hydrogen atom, [H]", "bond_dissociation_enthalpy_ev": 3.337}
{"bond": "C-H", "radicals_formed": "C#CCC(=S)[CH]S(C)=O + hydrogen atom, [H]", "bond_dissociation_enthalpy_ev": 3.750}
{"bond": "C-C", "radicals_formed": "C#CC[C]=S + [CH2]S(C)=O", "bond_dissociation_enthalpy_ev": 3.786}
{"bond": "C-H", "radicals_formed": "C#CCC(=S)CS([CH2])=O + hydrogen atom, [H]", "bond_dissociation_enthalpy_ev": 4.445}
{"bond": "C-C", "radicals_formed": "[C]#C + [CH2]C(=S)CS(C)=O", "bond_dissociation_enthalpy_ev": 4.593}
{"bond": "C-H", "radicals_formed": "[C]#CCC(=S)CS(C)=O + hydrogen atom, [H]", "bond_dissociation_enthalpy_ev": 5.790}

**C#CCC(C)=S**

{"bond": "C-C", "radicals_formed": "C#C[CH2] + C[C]=S", "bond_dissociation_enthalpy_ev": 3.112}
{"bond": "C-H", "radicals_formed": "C#C[CH]C(C)=S + hydrogen atom, [H]", "bond_dissociation_enthalpy_ev": 3.283}
{"bond": "C-H", "radicals_formed": "C#CCC([CH2])=S + hydrogen atom, [H]", "bond_dissociation_enthalpy_ev": 3.606}
{"bond": "C-C", "radicals_formed": "C#CC[C]=S + methyl radical, [CH3]", "bond_dissociation_enthalpy_ev": 3.771}
{"bond": "C-C", "radicals_formed": "[C]#C + [CH2]C(C)=S", "bond_dissociation_enthalpy_ev": 4.593}
{"bond": "C-H", "radicals_formed": "[C]#CCC(C)=S + hydrogen atom, [H]", "bond_dissociation_enthalpy_ev": 5.793}

**C#CCCC(=S)CC**

{"bond": "C-C", "radicals_formed": "C#C[CH2] + [CH2]C(=S)CC", "bond_dissociation_enthalpy_ev": 2.613}
{"bond": "C-C", "radicals_formed": "C#CCCC([CH2])=S + methyl radical, [CH3]", "bond_dissociation_enthalpy_ev": 3.086}
{"bond": "C-H", "radicals_formed": "C#CCCC(=S)[CH]C + hydrogen atom, [H]", "bond_dissociation_enthalpy_ev": 3.420}
{"bond": "C-H", "radicals_formed": "C#CC[CH]C(=S)CC + hydrogen atom, [H]", "bond_dissociation_enthalpy_ev": 3.520}
{"bond": "C-C", "radicals_formed": "C#CC[CH2] + CC[C]=S", "bond_dissociation_enthalpy_ev": 3.640}
{"bond": "C-C", "radicals_formed": "C#CCC[C]=S + ethyl radical, [CH2]C", "bond_dissociation_enthalpy_ev": 3.646}
{"bond": "C-H", "radicals_formed": "C#C[CH]CC(=S)CC + hydrogen atom, [H]", "bond_dissociation_enthalpy_ev": 3.856}
{"bond": "C-H", "radicals_formed": "C#CCCC(=S)C[CH2] + hydrogen atom, [H]", "bond_dissociation_enthalpy_ev": 4.430}
{"bond": "C-C", "radicals_formed": "[C]#C + [CH2]CC(=S)CC", "bond_dissociation_enthalpy_ev": 5.400}
{"bond": "C-H", "radicals_formed": "[C]#CCCC(=S)CC + hydrogen atom, [H]", "bond_dissociation_enthalpy_ev": 5.771}

**C=C(C)C(C)=S**

{"bond": "C-C", "radicals_formed": "C=C(C)[C]=S + methyl radical, [CH3]", "bond_dissociation_enthalpy_ev": 3.580}
{"bond": "C-H", "radicals_formed": "[CH2]C(=S)C(=C)C + hydrogen atom, [H]", "bond_dissociation_enthalpy_ev": 3.707}
{"bond": "C-C", "radicals_formed": "C=[C]C(C)=S + methyl radical, [CH3]", "bond_dissociation_enthalpy_ev": 3.742}
{"bond": "C-H", "radicals_formed": "[CH2]C(=C)C(C)=S + hydrogen atom, [H]", "bond_dissociation_enthalpy_ev": 3.949}
{"bond": "C-C", "radicals_formed": "C=[C]C + C[C]=S", "bond_dissociation_enthalpy_ev": 4.136}
{"bond": "C-H", "radicals_formed": "[CH]=C(C)C(C)=S + hydrogen atom, [H]", "bond_dissociation_enthalpy_ev": 4.832}

**C=C(C)CC([SiH3])=S**

{"bond": "C-C", "radicals_formed": "[CH2]C(=C)C + [SiH3][C]=S", "bond_dissociation_enthalpy_ev": 2.787}
{"bond": "C-H", "radicals_formed": "C=C(C)[CH]C([SiH3])=S + hydrogen atom, [H]", "bond_dissociation_enthalpy_ev": 3.327}
{"bond": "C-Si", "radicals_formed": "C=C(C)C[C]=S + [SiH3]", "bond_dissociation_enthalpy_ev": 3.332}
{"bond": "C-C", "radicals_formed": "C=[C]C + [CH2]C([SiH3])=S", "bond_dissociation_enthalpy_ev": 3.410}
{"bond": "Si-H", "radicals_formed": "C=C(C)CC([SiH2])=S + hydrogen atom, [H]", "bond_dissociation_enthalpy_ev": 3.782}
{"bond": "C-H", "radicals_formed": "[CH2]C(=C)CC([SiH3])=S + hydrogen atom, [H]", "bond_dissociation_enthalpy_ev": 3.856}
{"bond": "C-C", "radicals_formed": "C=[C]CC([SiH3])=S + methyl radical, [CH3]", "bond_dissociation_enthalpy_ev": 4.330}
{"bond": "C-H", "radicals_formed": "[CH]=C(C)CC([SiH3])=S + hydrogen atom, [H]", "bond_dissociation_enthalpy_ev": 4.865}

**C=CCC(C)=S**

{"bond": "C-C", "radicals_formed": "allyl radical, [CH2]C=C + C[C]=S", "bond_dissociation_enthalpy_ev": 3.006}
{"bond": "C-H", "radicals_formed": "C=C[CH]C(C)=S + hydrogen atom, [H]", "bond_dissociation_enthalpy_ev": 3.200}
{"bond": "C-C", "radicals_formed": "vinyl radical, [CH]=C + [CH2]C(C)=S", "bond_dissociation_enthalpy_ev": 3.578}
{"bond": "C-H", "radicals_formed": "[CH2]C(=S)CC=C + hydrogen atom, [H]", "bond_dissociation_enthalpy_ev": 3.651}
{"bond": "C-C", "radicals_formed": "C=CC[C]=S + methyl radical, [CH3]", "bond_dissociation_enthalpy_ev": 3.679}
{"bond": "C-H", "radicals_formed": "C=[C]CC(C)=S + hydrogen atom, [H]", "bond_dissociation_enthalpy_ev": 4.685}
{"bond": "C-H", "radicals_formed": "[CH]=CCC(C)=S + hydrogen atom, [H]", "bond_dissociation_enthalpy_ev": 4.820}